Calculated electron affinities of radicals (isolated molecules, 298.15 K, machine-learned potential, ±0.6 kcal/mol)

| radical | anion | electron affinity (kcal/mol) |
| --- | --- | --- |
| [O]C(=O)C(Cc1ccccc1)C(=O)O | O=C([O-])C(Cc1ccccc1)C(=O)O | 106.4 |
| O=C(O)[C](Cc1ccccc1)C(=O)O | O=C(O)[C-](Cc1ccccc1)C(=O)O | 73.2 |